**Computed isomers (gas phase, 298.15 K)**

**C19H16N2OS (±1.4 kJ/mol)**

isomer: enthalpy above the lowest of these (kJ/mol)
ONc1cccc2cccc(/N=C/c3ccc4c(c3)CCS4)c12: 0
ONc1cccc2cccc(/N=C\c3ccc4c(c3)CCS4)c12: 17

**C15H14N2O (±1.2 kJ/mol)**

NC(=O)/C=C/c1cccc(-c2ccc(N)cc2)c1: 0
NC(=O)/C=C\c1cccc(-c2ccc(N)cc2)c1: 15

**C6H5BrO2S (±1.9 kJ/mol)**

O=C(O)Cc1ccc(Br)s1: 0
COC(=O)c1ccc(Br)s1: 32
CC(=O)Oc1cscc1Br: 35
COC(=O)c1cscc1Br: 35
CC(=O)Oc1ccc(Br)s1: 57

**C5H7NO2 (±0.8 kJ/mol)**

N=C/C=C\CC(=O)O: 0
N=C/C=C/CC(=O)O: 0

**C8H11BO2 (±0.9 kJ/mol)**

C#CC/C=C/[C@H]1C[C@@H]1B(O)O: 0
C#CC/C=C/[C@H]1C[C@H]1B(O)O: 4
C#CC/C=C\[C@H]1C[C@@H]1B(O)O: 4
C#CC/C=C\[C@H]1C[C@H]1B(O)O: 6

**C12H12ClNO (±1 kJ/mol)**

O=C1N[C@H](C2CC2)[C@@H]1c1ccc(Cl)cc1: 0
O=C1N[C@H](C2CC2)[C@H]1c1ccc(Cl)cc1: 0